Proton affinities, calculated (isolated molecules, 298.15 K, machine-learned potential, ±0.02 eV)

**CC(CCO)CC(=O)O**

ion formed: atom, proton affinity (eV)
- CC(CCO)CC(O)=[OH+]: O, 9.233

**CC(CCO)CC(N)=O**

- CC(CCO)CC(N)=[OH+]: O, 9.759

**CC(CCO)CCO**

- CC(CCO)CC[OH2+]: O, 9.255

**CC(CCO)CN(C)C**

- CC(CCO)C[NH+](C)C: N, 10.353

**CC(CCO)C[N+](=O)[O-]**

- CC(CC[OH2+])C[N+](=O)[O-]: O, 8.660

**CC(CCl)CC#N**

- CC(CCl)CC#[NH+]: N, 8.303

**CC(CCl)CC(N)=O**

- CC(CCl)CC(N)=[OH+]: O, 9.250